Computed conformers of CO[C@@H]1CCCC[C@@H]1O (isolated molecules, atoms numbered as in the SMILES, hydrogens last, ±0.1 kcal/mol)

conformer  shape                                                                                                      relative energy (kcal/mol)
1          C1-O2-C3-C4 -78°; C7-C8-O9-H23 -76°; O2 on C3 axial; O9 on C8 equatorial; hydrogen bond O9-H···O2 2.22 Å   0.00
2          C1-O2-C3-C4 -73°; C7-C8-O9-H23 -171°; O2 on C3 equatorial; O9 on C8 axial; hydrogen bond O9-H···O2 2.22 Å  0.04
3          C1-O2-C3-C4 -147°; C7-C8-O9-H23 49°; O2 on C3 axial; O9 on C8 equatorial                                   2.67
4          C1-O2-C3-C4 -176°; C7-C8-O9-H23 57°; O2 on C3 equatorial; O9 on C8 axial                                   3.71
5          C1-O2-C3-C4 45°; C7-C8-O9-H23 60°; O2 on C3 equatorial; O9 on C8 axial                                     5.07